Calculated positions (Å), relaxed positions (Å), forces (meV/Å, ±9) and work on the way back, half of force times distance (meV), a distorted molecule. Atoms in the order of the SMILES, hydrogens last

N#C[C@@H]1CCC=C[C@H]1c1ccncc1

atom x y z x0 y0 z0 Fx Fy Fz work
N1 -0.475 -1.723 2.936 -0.404 -1.908 2.780 2596 2004 -2198 78
C2 0.207 -1.073 2.190 0.089 -1.154 2.055 -3364 -1409 649 212
C3 0.668 -0.049 1.030 0.695 -0.163 1.162 8224 -9080 7711 1138
C4 1.442 0.828 1.976 1.458 0.896 1.959 307 3763 362 127
C5 2.082 2.009 1.020 2.209 1.821 1.011 7434 -9598 7996 1338
C6 1.391 2.191 -0.003 1.346 2.257 -0.136 -12826 1010 -11807 1107
C7 -0.017 1.538 -0.434 0.186 1.677 -0.448 8149 4800 1733 1149
C8 -0.411 0.356 0.368 -0.390 0.490 0.280 -2467 5000 -4920 526
C9 -0.804 -0.464 -0.686 -0.982 -0.523 -0.670 -6960 -5331 -2568 756
C10 -0.279 -0.743 -1.990 -0.325 -0.886 -1.843 -1241 2715 7325 373
C11 -0.862 -1.758 -2.525 -0.893 -1.852 -2.664 -174 -5895 -8413 864
N12 -1.883 -2.610 -2.469 -2.050 -2.465 -2.401 -3753 3614 4143 716
C13 -2.761 -2.023 -1.458 -2.672 -2.113 -1.274 1853 -3316 1949 411
C14 -2.154 -1.135 -0.451 -2.183 -1.161 -0.386 3384 -1112 -6548 -247
H15 1.455 -0.962 0.583 1.393 -0.692 0.507 -2055 3166 -34 492
H16 2.160 0.342 2.782 2.144 0.415 2.655 -1487 860 -2200 183
H17 0.610 1.379 2.529 0.741 1.468 2.551 1097 -613 -130 43
H18 3.177 1.233 0.640 3.104 1.323 0.628 -2083 2119 739 167
H19 2.514 2.725 1.563 2.562 2.698 1.554 1532 3049 1808 -13
H20 1.446 3.032 -0.669 1.689 3.094 -0.730 831 423 -63 116
H21 -0.418 2.073 -1.299 -0.400 2.059 -1.275 -447 -875 422 7
H22 -1.142 0.882 0.880 -1.192 0.832 0.942 -2140 -526 1994 128
H23 0.713 -0.615 -2.031 0.612 -0.422 -2.122 3420 1170 -1582 12
H24 -0.468 -2.053 -3.524 -0.399 -2.146 -3.581 1161 308 668 7
H25 -3.665 -2.756 -1.161 -3.607 -2.617 -1.070 1743 2322 -826 174
H26 -2.696 -0.736 0.261 -2.734 -0.928 0.516 -2734 1432 3790 398

Sum of the work: 10263 meV. Energy above the relaxed shape: 10997 meV